# Bond strengths of CNS(=O)(=O)CN(C)C (computed, gas phase, 298.15 K, machine-learned potential, ±2 kJ/mol)

bond  radicals formed              bond dissociation enthalpy (kJ/mol)
N-H   C[N]S(=O)(=O)CN(C)C + [H]    424.1
C-H   [CH2]NS(=O)(=O)CN(C)C + [H]  398.5
C-H   [CH2]N(C)CS(=O)(=O)NC + [H]  387.6
C-H   CNS(=O)(=O)[CH]N(C)C + [H]   379.9
C-N   [CH3] + CN(C)CS([NH])(=O)=O  369.9
C-N   [CH2]S(=O)(=O)NC + C[N]C     342.0
C-N   C[N]CS(=O)(=O)NC + [CH3]     329.3
N-S   C[NH] + CN(C)C[S](=O)=O      275.9
C-S   CN[S](=O)=O + [CH2]N(C)C     273.8